Conformers (computed, gas phase, atoms numbered as in the SMILES, hydrogens last, ±0.004 eV)

**CS(=O)(=O)c1cccc(CCl)c1**

conformer: shape, relative energy (eV)
- 1: C1-S2-C5-C6 -92°; C8-C9-C10-Cl11 93°, 0.000
- 2: C1-S2-C5-C6 -90°; C8-C9-C10-Cl11 -69°, 0.023

**CSC1C=CC=CC=C1**

- 1: C1-S2-C3-C4 66°, 0.000
- 2: C1-S2-C3-C4 -67°, 0.025
- 3: C1-S2-C3-C4 174°, 0.054